Molecules in contact (computed, gas phase, best geometry found, against the relaxed molecules far apart, ±0.004 eV)

pair	energy gained on contact (eV)	closest contact
C=O (formaldehyde) with O=C=O (carbon dioxide)	0.130	H···O 2.62 Å

7
C=O and O=C=O, energy gained on contact 0.130 eV
C -0.364 -1.037 0.991
O 0.153 -1.159 -0.092
H -0.646 -0.049 1.382
H -0.573 -1.909 1.626
O 0.961 0.966 -2.268
C 0.476 1.373 -1.299
O -0.008 1.816 -0.340